# Vibrations (calculated, gas phase, harmonic)

## C=C(C)COC(=N)CCC(=O)O, C8H13NO3

Vibrational wavenumbers, cm⁻¹: 22, 33, 43, 63, 84, 103, 147, 174, 194, 236, 270, 378, 401, 428, 457, 525, 546, 603, 640, 654, 702, 729, 798, 850, 865, 907, 928, 945, 981, 999, 1025, 1061, 1073, 1082, 1086, 1125, 1164, 1190, 1260, 1282, 1312, 1323, 1354, 1376, 1416, 1428, 1439, 1461, 1472, 1485, 1488, 1503, 1508, 1708, 1713, 1818, 3035, 3050, 3063, 3075, 3102, 3105, 3111, 3131, 3133, 3145, 3234, 3526, 3774
Zero-point energy: 546 kJ/mol
Entropy at 298.15 K (vibrations below 60 cm^-1 counted as 60): 490.4 J/(mol K)
Rotational constants (GHz): 1.518, 0.385, 0.346

## CO[C@@H]1CC[C@@H](CCO)CC1, C9H18O2

Vibrational wavenumbers, cm⁻¹: 48, 70, 78, 101, 144, 198, 214, 224, 265, 272, 302, 346, 399, 432, 468, 486, 507, 610, 786, 796, 811, 887, 915, 951, 975, 1011, 1025, 1047, 1053, 1070, 1081, 1116, 1130, 1150, 1175, 1180, 1186, 1222, 1234, 1245, 1257, 1284, 1289, 1313, 1323, 1340, 1347, 1354, 1369, 1392, 1396, 1406, 1418, 1462, 1480, 1485, 1492, 1496, 1501, 1502, 1509, 1519, 1534, 2952, 2989, 2998, 3000, 3008, 3013, 3030, 3031, 3036, 3043, 3058, 3069, 3079, 3082, 3086, 3093, 3135, 3857
Zero-point energy: 695 kJ/mol
Entropy at 298.15 K (vibrations below 60 cm^-1 counted as 60): 456.8 J/(mol K)
Rotational constants (GHz): 3.551, 0.420, 0.390